Computed conformers (gas phase, atoms numbered as in the SMILES, hydrogens last, from a machine-learned potential, ±0.1 kcal/mol)

NC/C=C\c1cccc(CCO)c1:

conformer	shape	ΔE (kcal/mol)
1	H14-N1-C2-C3 -50°; N1-C2-C3-C4 -93°; C3-C4-C5-C6 -146°; C8-C9-C10-C11 -94°; C9-C10-C11-O12 62°	0.00
2	H14-N1-C2-C3 -177°; N1-C2-C3-C4 -142°; C3-C4-C5-C6 -38°; C8-C9-C10-C11 -82°; C9-C10-C11-O12 -62°	0.18
3	H14-N1-C2-C3 62°; N1-C2-C3-C4 -114°; C3-C4-C5-C6 -139°; C8-C9-C10-C11 88°; C9-C10-C11-O12 61°	0.32
4	H14-N1-C2-C3 -176°; N1-C2-C3-C4 -142°; C3-C4-C5-C6 -38°; C8-C9-C10-C11 -91°; C9-C10-C11-O12 -180°	1.38
5	H14-N1-C2-C3 63°; N1-C2-C3-C4 -114°; C3-C4-C5-C6 -140°; C8-C9-C10-C11 -89°; C9-C10-C11-O12 177°	2.03

N#Cc1c(C(=O)O)c(O)c2nnccc2c1C(N)=O:

conformer	shape	ΔE (kcal/mol)
1	C3-C4-C5-O6 -40°; C4-C5-O7-H20 178°; C4-C8-O9-H21 -178°; C15-C16-C17-N18 -134°; C16-C17-N18-H24 -17°; hydrogen bond O9-H···N11 2.01 Å	0.00
2	C3-C4-C5-O6 10°; C4-C5-O7-H20 -4°; C4-C8-O9-H21 -180°; C15-C16-C17-N18 -131°; C16-C17-N18-H24 -22°; hydrogen bond O9-H···N11 1.97 Å	0.38
3	C3-C4-C5-O6 -125°; C4-C5-O7-H20 -177°; C4-C8-O9-H21 178°; C15-C16-C17-N18 135°; C16-C17-N18-H24 172°; hydrogen bond O9-H···N11 2.04 Å	0.71
4	C3-C4-C5-O6 15°; C4-C5-O7-H20 -177°; C4-C8-O9-H21 -4°; C15-C16-C17-N18 -127°; C16-C17-N18-H24 -20°	3.58

COC(=O)c1cocc1C(=O)O:

conformer	shape	ΔE (kcal/mol)
1	C1-O2-C3-O4 0°; O2-C3-C5-C6 1°; C8-C9-C10-O11 -1°; C9-C10-O12-H18 0°; hydrogen bond O12-H···O4 1.70 Å	0.00
2	C1-O2-C3-O4 0°; O2-C3-C5-C6 180°; C8-C9-C10-O11 0°; C9-C10-O12-H18 0°	3.90
3	C1-O2-C3-O4 3°; O2-C3-C5-C6 -151°; C8-C9-C10-O11 -154°; C9-C10-O12-H18 -176°	4.76
4	C1-O2-C3-O4 -1°; O2-C3-C5-C6 -25°; C8-C9-C10-O11 -26°; C9-C10-O12-H18 180°	5.16
5	C1-O2-C3-O4 1°; O2-C3-C5-C6 27°; C8-C9-C10-O11 -151°; C9-C10-O12-H18 -177°	5.34

C=Cc1cnc(S(=O)(=O)N[C@@H]2[C@H]3CCCC[C@H]32)c(P(C)C)c1:

conformer	shape	ΔE (kcal/mol)
1	C1-C2-C3-C4 170°; N5-C6-S7-O8 138°; C6-S7-N10-C11 63°; S7-N10-C11-C12 -82°; C6-C18-P19-C20 94°	0.00
2	C1-C2-C3-C4 173°; N5-C6-S7-O8 5°; C6-S7-N10-C11 63°; S7-N10-C11-C12 -84°; C6-C18-P19-C20 -165°	0.28
3	C1-C2-C3-C4 18°; N5-C6-S7-O8 137°; C6-S7-N10-C11 65°; S7-N10-C11-C12 -81°; C6-C18-P19-C20 94°	0.66
4	C1-C2-C3-C4 -13°; N5-C6-S7-O8 -136°; C6-S7-N10-C11 -67°; S7-N10-C11-C12 -79°; C6-C18-P19-C20 -73°	1.35
5	C1-C2-C3-C4 -21°; N5-C6-S7-O8 -110°; C6-S7-N10-C11 -74°; S7-N10-C11-C12 -79°; C6-C18-P19-C20 -28°	2.45

N[C@]1(Br)C[C@H]2CS[C@H]2C[C@H]1OCc1scc2c1SCS2:

conformer	shape	ΔE (kcal/mol)
1	H21-N1-C2-Br3 62°; C9-C10-O11-C12 -102°; C10-O11-C12-C13 64°; O11-C12-C13-S14 76°	0.00
2	H21-N1-C2-Br3 64°; C9-C10-O11-C12 -108°; C10-O11-C12-C13 66°; O11-C12-C13-S14 -109°	1.10
3	H21-N1-C2-Br3 61°; C9-C10-O11-C12 -84°; C10-O11-C12-C13 -173°; O11-C12-C13-S14 -117°; N1 on C2 equatorial; Br3 on C2 axial; C6 on C5 axial; S7 on C8 equatorial; O11 on C10 equatorial	1.63
4	H21-N1-C2-Br3 -60°; C9-C10-O11-C12 -100°; C10-O11-C12-C13 70°; O11-C12-C13-S14 -103°	2.62
5	H21-N1-C2-Br3 -64°; C9-C10-O11-C12 -80°; C10-O11-C12-C13 -164°; O11-C12-C13-S14 -114°	3.96

N[C@]1(Br)C[C@H]2CS[C@H]2C[C@@H]1OCc1scc2c1SCS2:

conformer	shape	ΔE (kcal/mol)
1	H21-N1-C2-Br3 59°; C9-C10-O11-C12 114°; C10-O11-C12-C13 -62°; O11-C12-C13-S14 -73°	0.00
2	H21-N1-C2-Br3 -66°; C9-C10-O11-C12 127°; C10-O11-C12-C13 -58°; O11-C12-C13-S14 120°	2.36
3	H21-N1-C2-Br3 -65°; C9-C10-O11-C12 95°; C10-O11-C12-C13 76°; O11-C12-C13-S14 -105°	2.81
4	H21-N1-C2-Br3 -65°; C9-C10-O11-C12 122°; C10-O11-C12-C13 175°; O11-C12-C13-S14 84°	2.87
5	H21-N1-C2-Br3 59°; C9-C10-O11-C12 121°; C10-O11-C12-C13 178°; O11-C12-C13-S14 -106°	3.00